A distorted molecule: computed positions (Å) and forces (eV/Å, ±0.009); atoms in the order of the SMILES, hydrogens last

## C[Si](C)(C)NC(N)=S

Energy above the relaxed shape: 0.297 eV

atom x y z Fx Fy Fz
C1 -0.659 1.479 1.399 0.782 0.254 -1.606
Si2 -0.507 0.455 -0.204 -0.332 -0.205 1.674
C3 0.132 1.418 -1.602 0.800 -1.334 -1.254
C4 -2.183 -0.258 -0.594 0.707 -2.699 0.312
N5 0.445 -1.016 0.112 -0.289 -0.718 -0.134
C6 1.757 -1.053 0.487 -0.506 -1.444 -0.240
N7 2.258 -2.342 0.640 -1.053 0.271 -0.041
S8 2.672 0.314 0.671 0.193 -0.124 0.088
H9 -0.960 0.853 2.205 -0.391 -0.389 0.693
H10 0.300 1.947 1.645 -0.183 -0.148 -0.014
H11 -1.378 2.278 1.212 -0.154 -0.057 0.199
H12 1.093 1.835 -1.383 0.528 0.249 0.159
H13 -0.528 2.196 -1.865 -0.877 0.990 -0.306
H14 0.260 0.766 -2.506 -0.148 0.501 0.735
H15 -2.889 0.464 -0.845 -1.196 1.425 -0.454
H16 -2.622 -0.845 0.268 0.578 0.581 -0.832
H17 -2.123 -0.965 -1.473 -0.047 0.628 0.829
H18 -0.007 -1.941 -0.034 0.537 1.118 0.164
H19 1.626 -3.155 0.776 0.847 1.211 -0.133
H20 3.186 -2.398 1.004 0.205 -0.112 0.161